# Tautomeric equilibria, computed (isolated molecules, 298.15 K, ±1.4 to 3 kJ/mol)

{"tautomer_a": "N=C1C=CC(C(=O)CC(O)=CBr)=CC1", "tautomer_b": "Nc1ccc(C(O)=CC(=O)CBr)cc1", "delta_h_a_to_b_kj_per_mol": -162, "delta_g_a_to_b_kj_per_mol": -159}
{"tautomer_a": "N=C1C=CC(C(O)=CC(O)=CBr)C=C1", "tautomer_b": "Nc1ccc(C(O)=CC(=O)CBr)cc1", "delta_h_a_to_b_kj_per_mol": -180, "delta_g_a_to_b_kj_per_mol": -179}
{"tautomer_a": "N=C1C=CC(C(O)=CC(O)=CBr)=CC1", "tautomer_b": "Nc1ccc(C(O)=CC(=O)CBr)cc1", "delta_h_a_to_b_kj_per_mol": -179, "delta_g_a_to_b_kj_per_mol": -177}
{"tautomer_a": "Nc1ccc(C(=O)CC(O)=CBr)cc1", "tautomer_b": "Nc1ccc(C(O)=CC(=O)CBr)cc1", "delta_h_a_to_b_kj_per_mol": -47, "delta_g_a_to_b_kj_per_mol": -49}
{"tautomer_a": "C=C(O)SCCc1ccccc1", "tautomer_b": "CC(=O)SCCc1ccccc1", "delta_h_a_to_b_kj_per_mol": -85, "delta_g_a_to_b_kj_per_mol": -89}
{"tautomer_a": "CCN=C(O)CCN", "tautomer_b": "CCNC(=O)CCN", "delta_h_a_to_b_kj_per_mol": -52, "delta_g_a_to_b_kj_per_mol": -54}
{"tautomer_a": "CCNC(O)=CCN", "tautomer_b": "CCNC(=O)CCN", "delta_h_a_to_b_kj_per_mol": -88, "delta_g_a_to_b_kj_per_mol": -89}
{"tautomer_a": "CN=C(O)OCO", "tautomer_b": "CNC(=O)OCO", "delta_h_a_to_b_kj_per_mol": -77, "delta_g_a_to_b_kj_per_mol": -79}
{"tautomer_a": "C=C(O)OCNc1cccc(C(=O)O)c1", "tautomer_b": "CC(=O)OCNc1cccc(C(=O)O)c1", "delta_h_a_to_b_kj_per_mol": -116, "delta_g_a_to_b_kj_per_mol": -118}
{"tautomer_a": "N=C(O)c1cccc(CCF)c1", "tautomer_b": "NC(=O)c1cccc(CCF)c1", "delta_h_a_to_b_kj_per_mol": -49, "delta_g_a_to_b_kj_per_mol": -50}
{"tautomer_a": "C#Cc1cccc(C(O)=NCS(C)(=O)=O)c1", "tautomer_b": "C#Cc1cccc(C(=O)NCS(C)(=O)=O)c1", "delta_h_a_to_b_kj_per_mol": -42, "delta_g_a_to_b_kj_per_mol": -45}
{"tautomer_a": "C=CC=C(O)Nc1cccc(Br)c1", "tautomer_b": "C=CCC(=O)Nc1cccc(Br)c1", "delta_h_a_to_b_kj_per_mol": -81, "delta_g_a_to_b_kj_per_mol": -81}
{"tautomer_a": "C=CCC(O)=Nc1cccc(Br)c1", "tautomer_b": "C=CCC(=O)Nc1cccc(Br)c1", "delta_h_a_to_b_kj_per_mol": -44, "delta_g_a_to_b_kj_per_mol": -46}
{"tautomer_a": "CP(CC(=N)O)c1nc(C(F)(F)F)nc(=O)[nH]1", "tautomer_b": "CP(CC(N)=O)c1nc(O)nc(C(F)(F)F)n1", "delta_h_a_to_b_kj_per_mol": -52, "delta_g_a_to_b_kj_per_mol": -53}
{"tautomer_a": "CP(CC(N)=O)c1nc(=O)nc(C(F)(F)F)[nH]1", "tautomer_b": "CP(CC(N)=O)c1nc(O)nc(C(F)(F)F)n1", "delta_h_a_to_b_kj_per_mol": -24, "delta_g_a_to_b_kj_per_mol": -23}
{"tautomer_a": "CP(CC(=N)O)c1nc(=O)nc(C(F)(F)F)[nH]1", "tautomer_b": "CP(CC(N)=O)c1nc(O)nc(C(F)(F)F)n1", "delta_h_a_to_b_kj_per_mol": -83, "delta_g_a_to_b_kj_per_mol": -84}
{"tautomer_a": "CP(C=C(N)O)c1nc(C(F)(F)F)nc(=O)[nH]1", "tautomer_b": "CP(CC(N)=O)c1nc(O)nc(C(F)(F)F)n1", "delta_h_a_to_b_kj_per_mol": -68, "delta_g_a_to_b_kj_per_mol": -67}
{"tautomer_a": "OCCNC(O)=NC=C(O)O", "tautomer_b": "O=C(O)CNC(=O)NCCO", "delta_h_a_to_b_kj_per_mol": -148, "delta_g_a_to_b_kj_per_mol": -148}
{"tautomer_a": "O=C(O)CNC(O)=NCCO", "tautomer_b": "O=C(O)CNC(=O)NCCO", "delta_h_a_to_b_kj_per_mol": -57, "delta_g_a_to_b_kj_per_mol": -60}
{"tautomer_a": "OCCN=C(O)NC=C(O)O", "tautomer_b": "O=C(O)CNC(=O)NCCO", "delta_h_a_to_b_kj_per_mol": -160, "delta_g_a_to_b_kj_per_mol": -161}
{"tautomer_a": "O=C(NC=C(O)O)NCCO", "tautomer_b": "O=C(O)CNC(=O)NCCO", "delta_h_a_to_b_kj_per_mol": -86, "delta_g_a_to_b_kj_per_mol": -89}
{"tautomer_a": "CS(=O)(=O)N1CCC(=CO)CC1=O", "tautomer_b": "CS(=O)(=O)N1CCC(C=O)CC1=O", "delta_h_a_to_b_kj_per_mol": -30, "delta_g_a_to_b_kj_per_mol": -28}
{"tautomer_a": "CS(=O)(=O)N1CCC(=CO)C=C1O", "tautomer_b": "CS(=O)(=O)N1CCC(C=O)CC1=O", "delta_h_a_to_b_kj_per_mol": -71, "delta_g_a_to_b_kj_per_mol": -73}
{"tautomer_a": "CS(=O)(=O)N1CCC(C=O)C=C1O", "tautomer_b": "CS(=O)(=O)N1CCC(C=O)CC1=O", "delta_h_a_to_b_kj_per_mol": -59, "delta_g_a_to_b_kj_per_mol": -61}
{"tautomer_a": "O=C(NC=C(O)O)OCF", "tautomer_b": "O=C(O)CNC(=O)OCF", "delta_h_a_to_b_kj_per_mol": -99, "delta_g_a_to_b_kj_per_mol": -103}
{"tautomer_a": "O=C(O)CN=C(O)OCF", "tautomer_b": "O=C(O)CNC(=O)OCF", "delta_h_a_to_b_kj_per_mol": -84, "delta_g_a_to_b_kj_per_mol": -86}
{"tautomer_a": "OC(O)=CN=C(O)OCF", "tautomer_b": "O=C(O)CNC(=O)OCF", "delta_h_a_to_b_kj_per_mol": -162, "delta_g_a_to_b_kj_per_mol": -163}